Calculated effects of one substituent (gas phase, 298.15 K, machine-learned potential, ±0.6 kcal/mol)

Addition of hydrogen cyanide to the carbonyl group with C#N:

substituent: molecule; product; reaction enthalpy (kcal/mol)
- carboxymethyl: CC(=O)OCC(=O)CC(=O)O; CC(=O)OCC(O)(C#N)CC(=O)O; -12.0
- aminomethyl: CC(=O)OCC(=O)CN; CC(=O)OCC(O)(C#N)CN; -13.5
- H: CC(=O)OCC=O; CC(=O)OCC(O)C#N; -15.5
- fluoromethyl: CC(=O)OCC(=O)CF; CC(=O)OCC(O)(C#N)CF; -13.0
- 4-nitrophenyl: CC(=O)OCC(=O)c1ccc([N+](=O)[O-])cc1; CC(=O)OCC(O)(C#N)c1ccc([N+](=O)[O-])cc1; -10.8
- cyanomethyl: CC(=O)OCC(=O)CC#N; CC(=O)OCC(O)(C#N)CC#N; -12.4
- chloromethyl: CC(=O)OCC(=O)CCl; CC(=O)OCC(O)(C#N)CCl; -13.4
- 4-(trifluoromethyl)phenyl: CC(=O)OCC(=O)c1ccc(C(F)(F)F)cc1; CC(=O)OCC(O)(C#N)c1ccc(C(F)(F)F)cc1; -10.7

Bond dissociation enthalpy:

substituent: molecule; product; bond dissociation enthalpy (kcal/mol)
- carbamoyl: CC(Cl)CCC(N)=O; [CH2]C(Cl)CCC(N)=O + [H]; 101.8
- ethynyl: C#CCCC(C)Cl; C#CCCC([CH2])Cl + [H]; 101.7
- acetoxy: CC(=O)OCCC(C)Cl; [CH2]C(Cl)CCOC(C)=O + [H]; 101.8
- hydroxy: CC(Cl)CCO; [CH2]C(Cl)CCO + [H]; 101.7
- hydroxymethyl: CC(Cl)CCCO; [CH2]C(Cl)CCCO + [H]; 101.7
- formyl: CC(Cl)CCC=O; [CH2]C(Cl)CCC=O + [H]; 101.8
- methylsulfonyl: CC(Cl)CCS(C)(=O)=O; [CH2]C(Cl)CCS(C)(=O)=O + [H]; 101.8
- acetamido: CC(=O)NCCC(C)Cl; [CH2]C(Cl)CCNC(C)=O + [H]; 101.7